# Bond strengths (computed, isolated molecules, 298.15 K, from a machine-learned potential, ±2 kJ/mol)

## Cc1ccc(S)nn1

| bond | radicals formed | bond dissociation enthalpy (kJ/mol) |
| --- | --- | --- |
| C-H | Cc1c[c]c(S)nn1 + [H] | 465.6 |
| C-H | Cc1[c]cc(S)nn1 + [H] | 464.2 |
| C-C | [CH3] + Sc1cc[c]nn1 | 427.6 |
| C-H | [CH2]c1ccc(S)nn1 + [H] | 381.2 |
| S-H | Cc1ccc([S])nn1 + [H] | 362.3 |
| C-S | Cc1cc[c]nn1 + [SH] | 359.5 |

## Clc1ccc(C2CC2)nn1

| bond | radicals formed | bond dissociation enthalpy (kJ/mol) |
| --- | --- | --- |
| C-C | Clc1cc[c]nn1 + [CH]1CC1 | 473.8 |
| C-H | Clc1[c]cc(C2CC2)nn1 + [H] | 471.0 |
| C-H | Clc1c[c]c(C2CC2)nn1 + [H] | 466.3 |
| C-H | Clc1ccc(C2[CH]C2)nn1 + [H] | 459.8 |
| C-H | Clc1ccc([C]2CC2)nn1 + [H] | 424.5 |
| C-Cl | [Cl] + [c]1ccc(C2CC2)nn1 | 389.8 |

## Clc1ccc(Cc2ccccc2)nn1

| bond | radicals formed | bond dissociation enthalpy (kJ/mol) |
| --- | --- | --- |
| C-H | Clc1ccc(Cc2cc[c]cc2)nn1 + [H] | 472.9 |
| C-H | Clc1ccc(Cc2c[c]ccc2)nn1 + [H] | 471.5 |
| C-H | Clc1[c]cc(Cc2ccccc2)nn1 + [H] | 471.4 |
| C-H | Clc1ccc(Cc2[c]cccc2)nn1 + [H] | 470.8 |
| C-H | Clc1c[c]c(Cc2ccccc2)nn1 + [H] | 467.4 |
| C-C | [CH2]c1ccc(Cl)nn1 + [c]1ccccc1 | 389.0 |
| C-Cl | [Cl] + [c]1ccc(Cc2ccccc2)nn1 | 388.4 |
| C-C | Clc1cc[c]nn1 + [CH2]c1ccccc1 | 378.2 |
| C-H | Clc1ccc([CH]c2ccccc2)nn1 + [H] | 354.5 |

## Clc1ccc(Cl)nn1

| bond | radicals formed | bond dissociation enthalpy (kJ/mol) |
| --- | --- | --- |
| C-H | Clc1[c]cc(Cl)nn1 + [H] | 473.5 |
| C-Cl | [Cl] + Clc1cc[c]nn1 | 388.6 |

## FC(F)(F)c1ccc(-c2ccccc2)nn1

| bond | radicals formed | bond dissociation enthalpy (kJ/mol) |
| --- | --- | --- |
| C-F | [F] + F[C](F)c1ccc(-c2ccccc2)nn1 | 494.6 |
| C-C | FC(F)(F)c1cc[c]nn1 + [c]1ccccc1 | 489.2 |
| C-H | FC(F)(F)c1ccc(-c2cc[c]cc2)nn1 + [H] | 473.0 |
| C-H | FC(F)(F)c1ccc(-c2c[c]ccc2)nn1 + [H] | 472.9 |
| C-H | FC(F)(F)c1[c]cc(-c2ccccc2)nn1 + [H] | 471.5 |
| C-H | FC(F)(F)c1ccc(-c2[c]cccc2)nn1 + [H] | 466.7 |
| C-H | FC(F)(F)c1c[c]c(-c2ccccc2)nn1 + [H] | 463.5 |
| C-C | F[C](F)F + [c]1ccc(-c2ccccc2)nn1 | 437.6 |

## FC(F)(F)c1ccc(Br)nn1

| bond | radicals formed | bond dissociation enthalpy (kJ/mol) |
| --- | --- | --- |
| C-F | [F] + F[C](F)c1ccc(Br)nn1 | 493.8 |
| C-H | FC(F)(F)c1c[c]c(Br)nn1 + [H] | 473.4 |
| C-H | FC(F)(F)c1[c]cc(Br)nn1 + [H] | 472.9 |
| C-C | F[C](F)F + Brc1cc[c]nn1 | 433.3 |
| C-Br | FC(F)(F)c1cc[c]nn1 + [Br] | 324.5 |

## FC(F)(F)c1ccc(C2CC2)nn1

| bond | radicals formed | bond dissociation enthalpy (kJ/mol) |
| --- | --- | --- |
| C-F | [F] + F[C](F)c1ccc(C2CC2)nn1 | 499.1 |
| C-C | FC(F)(F)c1cc[c]nn1 + [CH]1CC1 | 477.2 |
| C-H | FC(F)(F)c1[c]cc(C2CC2)nn1 + [H] | 471.2 |
| C-H | FC(F)(F)c1c[c]c(C2CC2)nn1 + [H] | 468.2 |
| C-H | FC(F)(F)c1ccc(C2[CH]C2)nn1 + [H] | 456.7 |
| C-C | F[C](F)F + [c]1ccc(C2CC2)nn1 | 438.9 |
| C-H | FC(F)(F)c1ccc([C]2CC2)nn1 + [H] | 425.2 |

## FC(F)(F)c1ccc(S)nn1

| bond | radicals formed | bond dissociation enthalpy (kJ/mol) |
| --- | --- | --- |
| C-F | [F] + F[C](F)c1ccc(S)nn1 | 495.7 |
| C-H | FC(F)(F)c1[c]cc(S)nn1 + [H] | 473.4 |
| C-H | FC(F)(F)c1c[c]c(S)nn1 + [H] | 470.1 |
| C-C | F[C](F)F + Sc1cc[c]nn1 | 436.9 |
| S-H | FC(F)(F)c1ccc([S])nn1 + [H] | 370.0 |
| C-S | FC(F)(F)c1cc[c]nn1 + [SH] | 364.7 |